Bonds broken and formed, computed (isolated molecules, 298.15 K, bond dissociation enthalpies in kcal/mol, ±0.6 kcal/mol):

C[Si](C)(C)N1C(CN)C2CCCC21 + O -> NO + CC1C2CCCC2N1[Si](C)(C)C; broken N-C in C[Si](C)(C)N1C(CN)C2CCCC21 85.6, O-H in O 118.6; formed N-O in NO 63.6, C-H in CC1C2CCCC2N1[Si](C)(C)C 100.8; ΔH 204.2 - 164.4 = 39.8 kcal/mol